Calculated reaction enthalpies from bond strengths (isolated molecules, 298.15 K, bond dissociation enthalpies in kJ/mol, machine-learned potential, ±2 kJ/mol):

COC(=O)CC=NCN + hydrogen sulfide (S) → COC(=O)CS + C=NCN; broken C-C in COC(=O)CC=NCN 358, S-H in hydrogen sulfide (S) 380; formed C-S in COC(=O)CS 289, C-H in C=NCN 405; ΔH 738 - 694 = 44 kJ/mol